**Isomers (calculated, isolated molecules, 298.15 K)**

**C13H18F3N3O3S (±0.3 kcal/mol)**

isomer: ΔH relative to the lowest isomer listed (kcal/mol)
- CN[C@H]1CN[C@H]2[C@@H]1C[C@H](C(F)(F)F)[C@H]2S(=O)(=O)Nc1ccoc1: 0.0
- CN[C@H]1CN[C@H]2[C@@H]1C[C@@H](C(F)(F)F)[C@H]2S(=O)(=O)Nc1ccoc1: 2.6
- CN[C@H]1CN[C@H]2[C@H]1C[C@@H](C(F)(F)F)[C@@H]2S(=O)(=O)Nc1ccoc1: 7.9
- CN[C@H]1CN[C@H]2[C@H]1C[C@@H](C(F)(F)F)[C@H]2S(=O)(=O)Nc1ccoc1: 15.8

**C4H7NO3 (±0.4 kcal/mol)**

- CC(=O)OC(=O)CN: 0.0
- NCC(=O)OCC=O: 15.5
- CC(=O)CC(=O)NO: 34.1
- O=C(C[C@H]1CO1)NO: 63.1

**C12H11F3O (±0.3 kcal/mol)**

- C=C/C=C/OCc1ccc(C(F)(F)F)cc1: 0.0
- C=C/C=C\OCc1ccc(C(F)(F)F)cc1: 0.7

**C4H5BF2O3 (±0.5 kcal/mol)**

- O=C=C(CC(F)F)B(O)O: 0.0
- O=C=C(CB(O)O)C(F)F: 11.3

**C7H12N2O2 (±0.5 kcal/mol)**

- CC(=O)N[C@@H]1C[C@@H]1NC(C)=O: 0.0
- NCCC(=O)/C=C\CC(N)=O: 1.3
- CC(=O)C[C@](N)(C#N)CCO: 10.9
- NCC[C@](N)(O)c1ccco1: 14.2
- NCn1ccc(COCO)c1: 21.8
- CC(=O)OCCCCC=[N+]=[N-]: 33.9
- NCC(=O)O/N=C/C1CCC1: 55.2
- CC(C)(C)/N=C/C=C/[N+](=O)[O-]: 83.6

**C4H4N2S (±0.17 kcal/mol)**

- N#C/N=C/C=C\S: 0.0
- N#C/N=C/C=C/S: 0.1
- N#C/N=C\C=C\S: 0.2
- N#C/N=C\C=C/S: 2.0

**C10H18N2 (±0.5 kcal/mol)**

- C1CN[C@H]2[C@H](C1)CC[C@H]1NC[C@@H]21: 0.0
- C1CN[C@H]2[C@@H](C1)[C@H]1CCCN[C@H]12: 6.8

**C12H14O2S (±0.2 kcal/mol)**

- CS(=O)(=O)/C=C/C=C/Cc1ccccc1: 0.0
- CS(=O)(=O)/C=C/C=C\Cc1ccccc1: 1.7
- CS(=O)(=O)/C=C\C=C\Cc1ccccc1: 2.3
- CS(=O)(=O)/C=C\C=C/Cc1ccccc1: 4.5